**Computed reaction enthalpies from bond strengths (gas phase, 298.15 K, bond dissociation enthalpies in kcal/mol, from a machine-learned potential, ±0.5 kcal/mol)**

COC(=O)C1CCN([N+](=O)[O-])C1 + hydrogen ([H][H]) -> O=[N+]([O-])N1CCCC1 + methyl formate (COC=O)
Broken: C-C in COC(=O)C1CCN([N+](=O)[O-])C1 90.9, H-H in hydrogen ([H][H]) 104.1
Formed: C-H in O=[N+]([O-])N1CCCC1 98.5, C-H in methyl formate (COC=O) 99.4
ΔH = 195.0 - 197.9 = -2.9 kcal/mol